## Reaction energies, computed (isolated molecules, 298.15 K, ±0.02 to 0.05 eV)

reaction	ΔH (eV)	Gibbs energy of reaction (eV)
N#CCc1ccc(N)cc1 + C ⇌ C#N + CCc1ccc(N)cc1	0.386	0.365
N#CCc1ccc(N)cc1 + ClCl ⇌ N#CC(Cl)c1ccc(N)cc1 + Cl	-1.059	-1.030
N#CCc1ccc(N)cc1 + C ⇌ CC#N + Cc1ccc(N)cc1	0.037	-0.038
N#CCc1ccc(N)cc1 + ClCl ⇌ N#CCc1ccc(N)c(Cl)c1 + Cl	-1.303	-1.271
N#CCc1ccc(N)cc1 + O ⇌ NC(=O)Cc1ccc(N)cc1	-0.826	-0.343
N#CCc1ccc(N)cc1 + O[N+](=O)[O-] ⇌ N#CCc1ccc(N)cc1[N+](=O)[O-] + O	-1.249	-1.165
N#CCc1ccc(N)cc1 + ClCl ⇌ N#CCc1ccc(N)cc1Cl + Cl	-1.325	-1.293
N#CCc1ccc(N)cc1 + O[N+](=O)[O-] ⇌ N#CCc1ccc(N)c([N+](=O)[O-])c1 + O	-1.385	-1.311
O=C(CCO)OCS + C ⇌ CCC(=O)OCS + CO	0.311	0.196
O=C(CCO)OCS + C ⇌ CCCO + O=COCS	0.527	0.419
O=C(CCO)OCS ⇌ O=CCC(=O)OCS + [H][H]	0.927	0.517
O=C(CCO)OCS + ClCl ⇌ O=C(OCS)C(Cl)CO + Cl	-1.046	-1.015
O=C(CCO)OCS + O ⇌ O=C(O)CCO + OCS	0.134	0.058
O=C(CCO)OCS + ClCl ⇌ O=C(CC(O)Cl)OCS + Cl	-1.450	-1.407
O=C(CCO)OCS ⇌ C=CC(=O)OCS + O	0.452	-0.040
Cc1cc(N(C)C)ccn1 + O[N+](=O)[O-] ⇌ Cc1nccc(N(C)C)c1[N+](=O)[O-] + O	-1.020	-0.920
Cc1cc(N(C)C)ccn1 + ClCl ⇌ Cc1nccc(N(C)C)c1Cl + Cl	-1.116	-1.044
Cc1cc(N(C)C)ccn1 + ClCl ⇌ Cc1cc(N(C)CCl)ccn1 + Cl	-1.400	-1.370
Cc1cc(N(C)C)ccn1 + ClCl ⇌ CN(C)c1ccnc(CCl)c1 + Cl	-1.172	-1.138
Cc1cc(N(C)C)ccn1 + O[N+](=O)[O-] ⇌ Cc1cc(N(C)C)cc([N+](=O)[O-])n1 + O	-1.339	-1.296
CC(=Cc1cccc2sncc12)c1nn[nH]n1 + Br ⇌ CC(c1nn[nH]n1)C(Br)c1cccc2sncc12	-0.515	-0.021
CC(=Cc1cccc2sncc12)c1nn[nH]n1 + O ⇌ CC(c1nn[nH]n1)C(O)c1cccc2sncc12	-0.284	0.242
CC(=Cc1cccc2sncc12)c1nn[nH]n1 + Cl ⇌ CC(c1nn[nH]n1)C(Cl)c1cccc2sncc12	-0.424	0.068
CC(=Cc1cccc2sncc12)c1nn[nH]n1 + C=CC=C ⇌ CC1(c2nn[nH]n2)CC=CCC1c1cccc2sncc12	-1.551	-0.849
CC(=Cc1cccc2sncc12)c1nn[nH]n1 + Cl ⇌ CC(Cl)(Cc1cccc2sncc12)c1nn[nH]n1	-0.432	0.080
CC(=Cc1cccc2sncc12)c1nn[nH]n1 + ClCl ⇌ CC(=Cc1cc(Cl)cc2sncc12)c1nn[nH]n1 + Cl	-1.253	-1.229
CC(=Cc1cccc2sncc12)c1nn[nH]n1 + O[N+](=O)[O-] ⇌ CC(=Cc1ccc([N+](=O)[O-])c2sncc12)c1nn[nH]n1 + O	-1.336	-1.254
CC(=Cc1cccc2sncc12)c1nn[nH]n1 + O[N+](=O)[O-] ⇌ CC(=Cc1cc([N+](=O)[O-])cc2sncc12)c1nn[nH]n1 + O	-1.273	-1.207
CC(=O)OCOC(=O)NCF + ClCl ⇌ CC(=O)OC(Cl)OC(=O)NCF + Cl	-1.073	-1.042
CC(=O)OCOC(=O)NCF + O ⇌ CC(=O)OCOC(=O)O + NCF	0.215	0.158
CC(=O)OCOC(=O)NCF + O ⇌ CC(=O)OCO + O=C(O)NCF	-0.064	-0.118
CC(=O)OCOC(=O)NCF + ClCl ⇌ O=C(CCl)OCOC(=O)NCF + Cl	-0.980	-0.937
CC(=O)OCOC(=O)NCF + C ⇌ CC + O=COCOC(=O)NCF	0.506	0.492
CC(=O)OCOC(=O)NCF + O ⇌ CC(=O)O + O=C(NCF)OCO	-0.076	-0.127
O=C(O)c1cccc(C=CC(F)F)c1 ⇌ FC(F)C=Cc1ccccc1 + O=C=O	-0.187	-0.659
O=C(O)c1cccc(C=CC(F)F)c1 + ClCl ⇌ O=C(O)c1ccc(Cl)c(C=CC(F)F)c1 + Cl	-1.227	-1.201
O=C(O)c1cccc(C=CC(F)F)c1 + C=CC=C ⇌ O=C(O)c1cccc(C2CC=CCC2C(F)F)c1	-1.704	-1.029
O=C(O)c1cccc(C=CC(F)F)c1 + Cl ⇌ O=C(O)c1cccc(C(Cl)CC(F)F)c1	-0.582	-0.094
O=C(O)c1cccc(C=CC(F)F)c1 + Br ⇌ O=C(O)c1cccc(CC(Br)C(F)F)c1	-0.619	-0.117
O=C(O)c1cccc(C=CC(F)F)c1 + O ⇌ O=C(O)c1cccc(C(O)CC(F)F)c1	-0.438	0.067
O=C(O)c1cccc(C=CC(F)F)c1 + O[N+](=O)[O-] ⇌ O=C(O)c1cccc(C=CC(F)F)c1[N+](=O)[O-] + O	-0.880	-0.804
O=C(O)c1cccc(C=CC(F)F)c1 + BrBr ⇌ O=C(O)c1cccc(C(Br)C(Br)C(F)F)c1	-0.991	-0.451
CCC(COC)c1cc(NC)cc2c1CC2 + C ⇌ CCC(C)c1cc(NC)cc2c1CC2 + COC	0.230	0.164
CCC(COC)c1cc(NC)cc2c1CC2 + O[N+](=O)[O-] ⇌ CCC(COC)c1cc(NC)c([N+](=O)[O-])c2c1CC2 + O	-1.497	-1.428
CCC(COC)c1cc(NC)cc2c1CC2 + O[N+](=O)[O-] ⇌ CCC(COC)c1c2c(cc(NC)c1[N+](=O)[O-])CC2 + O	-1.281	-1.182
CCC(COC)c1cc(NC)cc2c1CC2 + ClCl ⇌ CCC(COC)c1cc(NC)cc2c1CC2Cl + Cl	-1.354	-1.330
CCC(COC)c1cc(NC)cc2c1CC2 + ClCl ⇌ CCC(COC)c1c(Cl)c(NC)cc2c1CC2 + Cl	-1.306	-1.257
CCC(COC)c1cc(NC)cc2c1CC2 + ClCl ⇌ CCC(COC)c1cc(NC)c(Cl)c2c1CC2 + Cl	-1.381	-1.352
CCC(COC)c1cc(NC)cc2c1CC2 + ClCl ⇌ CCC(COC)c1cc(NCCl)cc2c1CC2 + Cl	-1.419	-1.374
CCC(COC)c1cc(NC)cc2c1CC2 + C ⇌ CCC + CNc1cc(CCOC)c2c(c1)CC2	0.185	0.091
CN(C)c1nc(Br)cs1 + ClCl ⇌ CN(CCl)c1nc(Br)cs1 + Cl	-1.350	-1.303
CN(C)c1nc(Br)cs1 + Cl ⇌ CN(C)c1nc(Cl)cs1 + Br	0.041	0.042
CN(C)c1nc(Br)cs1 + ClCl ⇌ CN(C)c1nc(Br)c(Cl)s1 + Cl	-1.042	-1.027
CN(C)c1nc(Br)cs1 + O[N+](=O)[O-] ⇌ CN(C)c1nc(Br)c([N+](=O)[O-])s1 + O	-1.045	-0.997